Acidities, calculated (isolated molecules, 298.15 K, ±0.5 kcal/mol):

CC(=O)CC(N)C(=O)NCCCl:

ion formed,atom,deprotonation enthalpy (kcal/mol)
CC(=O)[CH-]C(N)C(=O)NCCCl,C,346.0
[CH2-]C(=O)CC(N)C(=O)NCCCl,C,347.3
CC(=O)CC(N)C(=O)[N-]CCCl,N,347.6
CC(=O)C[C-](N)C(=O)NCCCl,C,362.1

CC(=O)OC1CCN(C=O)C1:

ion formed,atom,deprotonation enthalpy (kcal/mol)
[CH2-]C(=O)OC1CCN(C=O)C1,C,362.9

[N-]=[N+]=NC=CC(=O)O:

ion formed,atom,deprotonation enthalpy (kcal/mol)
[N-]=[N+]=NC=CC(=O)[O-],O,338.9

O=[N+]([O-])c1ccc(-c2ccccc2)[nH]1:

ion formed,atom,deprotonation enthalpy (kcal/mol)
O=[N+]([O-])c1ccc(-c2ccccc2)[n-]1,N,330.1

CC(C)c1ccc2c(N(C)C)c[nH]c2c1:

ion formed,atom,deprotonation enthalpy (kcal/mol)
CC(C)c1ccc2c(N(C)C)c[n-]c2c1,N,350.0

CC(=O)Nc1ncccc1N(C)C:

ion formed,atom,deprotonation enthalpy (kcal/mol)
CC(=O)[N-]c1ncccc1N(C)C,N,351.4
[CH2-]C(=O)Nc1ncccc1N(C)C,C,370.5

C=C(C)CC(O)C(O)N(C)C:

ion formed,atom,deprotonation enthalpy (kcal/mol)
C=C(C)CC(O)C([O-])N(C)C,O,355.1
C=C(C)CC([O-])C(O)N(C)C,O,357.0

COC(C)(O)CCO:

ion formed,atom,deprotonation enthalpy (kcal/mol)
COC(C)([O-])CCO,O,353.0

O=[N+]([O-])CNS(=O)(=O)c1cccc(S)c1:

ion formed,atom,deprotonation enthalpy (kcal/mol)
O=[N+]([O-])C[N-]S(=O)(=O)c1cccc(S)c1,N,326.6
O=[N+]([O-])CNS(=O)(=O)c1cccc([S-])c1,S,326.7
O=[N+]([O-])[CH-]NS(=O)(=O)c1cccc(S)c1,C,336.8

CC(=O)Cc1cc(B(O)O)on1:

ion formed,atom,deprotonation enthalpy (kcal/mol)
CC(=O)[CH-]c1cc(B(O)O)on1,C,341.9
CC(=O)Cc1cc(B([O-])O)on1,O,344.2
[CH2-]C(=O)Cc1cc(B(O)O)on1,C,355.7